Calculated positions (Å), relaxed molecules. Atoms in no particular order

atom x y z
N1 -1.183 -2.870 -0.959
H2 -0.298 2.265 -2.675
H3 -1.006 0.950 -2.035
C4 0.142 0.178 0.484
H5 -1.444 2.809 -0.547
C6 -0.253 1.456 0.544
H7 1.700 -2.080 0.001
C8 0.276 -0.617 1.698
H9 -0.469 1.899 1.511
N10 -0.264 1.624 -1.897
C11 0.921 -2.578 0.582
C12 -0.457 2.338 -0.644
H13 0.356 -0.260 -0.481
H14 1.290 -3.563 0.856
N15 0.609 -1.847 1.812
H16 0.271 3.152 -0.598
C17 -0.252 -2.756 -0.283
H18 0.058 -0.101 2.630

SMILES: N#CC/N=C\C=C\CN

---

atom x y z
C1 0.732 -1.114 1.688
S2 0.453 -1.502 -1.756
C3 -3.392 0.832 -1.750
H4 2.657 -2.088 -0.985
H5 -0.185 -1.683 1.671
H6 0.198 2.398 -1.165
H7 2.721 1.246 3.014
C8 1.694 -1.220 0.720
O9 -2.016 1.222 -1.807
C10 -1.324 0.975 -0.689
H11 0.617 1.241 0.128
S12 2.983 -0.120 1.012
H13 -3.898 1.348 -0.938
C14 1.678 -2.056 -0.510
H15 -3.470 -0.241 -1.595
C16 2.239 0.482 2.430
H17 0.409 0.098 3.509
H18 -3.814 1.113 -2.707
C19 1.043 -0.138 2.670
H20 1.370 -3.078 -0.287
S21 0.985 0.416 -2.127
O22 -1.804 0.507 0.311
C23 0.125 1.362 -0.831

SMILES: COC(=O)CSSCc1cccs1

---

atom x y z
H1 -1.092 1.817 1.707
O2 -0.538 0.482 -2.271
C3 0.499 0.166 0.185
C4 -0.879 0.696 -0.092
H5 1.961 -2.615 -0.399
H6 -1.042 0.704 -3.056
O7 1.309 0.810 0.801
H8 2.747 -1.012 -0.481
C9 1.980 -1.610 0.004
C10 -1.671 1.149 1.078
N11 -1.390 0.878 -1.248
H12 2.155 -1.623 1.075
O13 0.682 -1.065 -0.275
H14 -2.604 1.601 0.762
Br15 -2.117 -0.378 2.209

SMILES: COC(=O)/C(CBr)=N\O

---

atom x y z
H1 -1.529 -0.064 3.280
F2 1.842 -2.943 -0.209
H3 1.947 1.045 -1.857
H4 -0.429 1.244 -2.338
H5 -0.333 2.138 -0.823
C6 1.140 -0.905 -1.218
C7 -1.021 0.074 -0.661
O8 -0.865 0.092 0.780
O9 -2.368 1.763 0.897
C10 -1.341 0.941 2.913
C11 -0.166 1.167 -1.281
H12 1.554 -1.267 -2.159
H13 1.644 0.911 -0.134
C14 -0.372 -1.209 -1.150
H15 -0.761 -1.433 -2.142
C16 1.261 0.634 -1.119
H17 1.482 -1.287 0.871
C18 -1.604 1.004 1.437
H19 -0.295 1.173 3.104
C20 1.908 -1.559 -0.095
H21 2.961 -1.280 -0.121
H22 -0.600 -2.056 -0.506
H23 -1.978 1.655 3.422
H24 -2.080 0.160 -0.891

SMILES: CC(=O)O[C@H]1CC[C@@H](CF)C1

---

atom x y z
H1 -3.288 0.476 1.086
O2 1.626 0.619 1.317
H3 -0.983 0.035 1.885
H4 -1.670 2.372 1.532
H5 2.755 -1.670 -2.208
N6 2.754 -0.046 2.053
H7 0.397 -2.061 -2.896
H8 -2.732 0.436 -0.644
N9 2.272 -0.586 -0.529
C10 0.621 -1.498 -2.002
H11 -1.120 2.282 -0.204
C12 -0.082 -0.258 -0.062
O13 3.154 0.667 2.868
C14 -1.525 1.764 0.652
C15 -2.482 0.638 0.386
C16 1.933 -1.284 -1.622
H17 -1.433 -1.135 -1.467
C18 -1.089 0.336 0.852
C19 -0.396 -0.973 -1.207
C20 1.289 -0.113 0.209

SMILES: O=NOc1ncccc1C1CC1

---

atom x y z
C1 -1.663 0.674 -0.791
C2 2.481 -0.891 -0.740
H3 -0.359 -0.032 2.366
H4 0.879 -2.428 -0.333
C5 1.280 -1.442 -0.186
H6 -2.954 1.982 -0.411
O7 1.488 0.668 0.511
H8 3.190 -1.378 -1.386
C9 -1.522 0.622 0.731
Cl10 -2.429 -0.932 -1.210
H11 -1.017 -1.330 1.363
H12 3.261 1.179 -0.426
O13 -2.422 1.729 -1.181
C14 -0.537 -0.352 1.340
C15 0.722 -0.460 0.565
C16 2.553 0.383 -0.288
H17 -0.714 0.667 -1.317
O18 -2.233 1.339 1.392

SMILES: O=C(Cc1ccco1)[C@H](O)Cl

---

atom x y z
C1 -0.589 0.370 1.363
O2 -1.050 -3.734 -1.099
H3 -1.127 2.117 -1.018
H4 1.713 -2.378 -1.130
H5 0.951 -3.234 -2.488
H6 1.426 1.268 1.557
H7 0.708 -0.346 -0.247
H8 -0.410 3.524 -0.251
C9 -0.812 -1.744 0.096
C10 -0.364 2.436 -0.306
H11 0.739 -1.480 -2.282
C12 0.829 -2.435 -1.764
H13 -1.365 0.015 2.027
N14 1.983 1.798 -1.272
C15 -0.645 1.857 1.068
C16 0.425 1.322 1.961
H17 -1.461 2.369 1.561
C18 -0.172 -0.592 0.335
H19 0.366 1.529 3.017
H20 -1.692 -2.028 0.663
C21 0.944 2.086 -0.854
C22 -0.399 -2.719 -0.935

SMILES: CC(=O)/C=C/[C@H]1C[C@H]1CC#N

---

atom x y z
C1 2.353 -1.114 -1.954
C2 0.325 -0.043 -1.173
H3 -3.343 1.027 2.553
H4 -1.530 0.957 -0.792
O5 -1.511 0.474 1.910
H6 3.331 -1.074 -2.410
C7 -0.480 1.198 -0.934
H8 -0.398 1.889 -1.773
H9 -1.139 -1.349 -0.311
S10 0.084 2.156 0.507
C11 -2.348 1.457 2.491
H12 0.195 1.337 2.707
H13 0.401 0.014 1.530
C14 0.586 -2.444 -0.966
C15 1.590 0.029 -1.756
H16 1.987 0.991 -2.053
C17 -0.183 0.897 1.779
H18 0.221 -3.415 -0.663
C19 -0.165 -1.286 -0.779
C20 1.832 -2.332 -1.552
H21 -2.373 2.361 1.883
H22 -1.999 1.712 3.496
F23 2.566 -3.442 -1.737

SMILES: COCSCc1ccc(F)cc1